Computed acidities (gas phase, 298.15 K, ±0.02 eV):

ONc1ccncn1:

{"ion_formed": "O[N-]c1ccncn1", "atom": "N", "deprotonation_enthalpy_ev": 14.665}
{"ion_formed": "[O-]Nc1ccncn1", "atom": "O", "deprotonation_enthalpy_ev": 15.007}

C#CCCCN=O:

{"ion_formed": "[C-]#CCCCN=O", "atom": "C", "deprotonation_enthalpy_ev": 16.174}

NC1CCC1Cl:

{"ion_formed": "[NH-]C1CCC1Cl", "atom": "N", "deprotonation_enthalpy_ev": 16.666}

CC(=O)C(O)N(C)C:

{"ion_formed": "[CH2-]C(=O)C(O)N(C)C", "atom": "C", "deprotonation_enthalpy_ev": 15.462}
{"ion_formed": "CC(=O)C([O-])N(C)C", "atom": "O", "deprotonation_enthalpy_ev": 15.679}
{"ion_formed": "CC(=O)[C-](O)N(C)C", "atom": "C", "deprotonation_enthalpy_ev": 15.825}